Isomers, computed (gas phase, 298.15 K, ±0.4 kcal/mol):

C14H23NSi

| isomer | relative enthalpy (kcal/mol) |
| --- | --- |
| C[Si](C)(C)[C@H]1CC[C@@H](c2ccncc2)CC1 | 2.2 |
| C[Si](C)(C)[C@H]1CC[C@H](c2ccncc2)CC1 | 0.0 |

C6H9ClO3

| isomer | relative enthalpy (kcal/mol) |
| --- | --- |
| COC(=O)C[C@@H](Cl)[C@@H]1CO1 | 37.0 |
| O=C(O)CC[C@@H](Cl)[C@@H]1CO1 | 25.4 |
| COC(=O)[C@@H](Cl)CC(C)=O | 9.8 |
| CC(=O)CC[C@@H](Cl)C(=O)O | 0.0 |